**Computed geometry (gas phase, Å, at the energy minimum)**

**C[Si](C)(C)[C@H]1CCC[C@H](C(F)F)[C@H](O[C@@H](Cl)[C@@H]2CCNC2)C1, C16H30ClF2NOSi**

Rotational constants (GHz): 0.266, 0.197, 0.152

52
C[Si](C)(C)[C@H]1CCC[C@H](C(F)F)[C@H](O[C@@H](Cl)[C@@H]2CCNC2)C1 C16H30ClF2NOSi
H 0.0674 -1.3993 -1.9830
Si -2.6468 1.2063 -0.7154
O 0.7735 -1.1257 0.3617
F 2.3670 -1.8414 2.9225
H 3.1162 -0.6512 1.5152
H -2.0241 -0.3021 -2.5744
N 1.8585 -1.3036 -3.0611
H -0.2698 0.8443 -0.4397
C -2.6382 2.7352 -1.7930
H -3.7637 -0.3363 -2.2946
H -0.0704 2.3243 2.9070
C -1.0452 1.1284 0.2803
C -0.6964 2.5132 0.8456
H 2.2984 -1.9015 -3.7501
C 0.2211 -0.6818 1.6169
Cl -0.8606 -3.2217 0.0942
H -4.1628 0.3835 1.0772
H 3.6212 -2.9546 -1.6422
C 1.2631 0.1757 2.3324
H 0.9057 0.3232 3.3566
C -1.1097 0.0188 1.3436
H 2.4762 -0.1421 -1.4459
H -2.6365 3.6485 -1.1968
C 2.5700 -0.5747 2.4541
H 3.7936 -0.6817 -2.4952
C 0.8337 -2.0790 -2.3522
H -1.7593 2.7552 -2.4399
C -2.7920 -0.3086 -1.7984
H -1.8019 -0.7673 1.0362
F 3.3792 0.0422 3.3576
H 3.3491 -2.0405 -0.1645
H 1.5146 -3.8638 -1.2680
H -1.4965 0.4163 2.2868
H 0.0300 -1.5635 2.2316
H -5.0360 1.3795 -0.0833
H 1.2768 -3.0031 1.0083
H -0.3700 3.1427 0.0149
C 0.8218 -2.4875 0.1633
H -3.5210 2.7585 -2.4340
C 1.5193 -2.7822 -1.1475
C 0.3807 2.5337 1.9338
C -4.0975 1.2848 0.4655
H -4.0218 2.1408 1.1383
C 1.5307 1.5508 1.7137
H 0.3548 -2.7832 -3.0276
H 2.4323 1.9492 2.1793
H 1.7470 1.4423 0.6473
H -1.5923 2.9946 1.2517
H -2.6787 -1.2327 -1.2301
C 2.9592 -2.2317 -1.1641
H 0.7779 3.5474 2.0031
C 2.8520 -0.9785 -2.0377

**C[Si](C)(C)[C@H]1CCC[C@@H](C(F)F)[C@H](O[C@H](Cl)[C@H]2CCNC2)C1, C16H30ClF2NOSi**

Rotational constants (GHz): 0.259, 0.166, 0.115

52
C[Si](C)(C)[C@H]1CCC[C@@H](C(F)F)[C@H](O[C@H](Cl)[C@H]2CCNC2)C1 C16H30ClF2NOSi
F 1.4118 -2.9536 3.3504
C -1.0052 -2.8132 1.7258
O 1.3754 -0.3050 0.3110
H -3.2996 -0.1748 1.7487
H 1.5779 -0.1537 -1.7274
C 0.2347 -1.9321 1.5777
H -0.9499 -3.2774 2.7100
H -4.7593 -0.8081 -0.2976
H -1.4184 -1.7917 -0.7793
H -2.8640 -2.3968 0.6729
H 2.3952 -2.1040 1.8415
C -2.3610 -2.0798 1.5880
H 3.9544 0.9550 -2.4009
C 2.7182 1.3557 -0.6682
H -1.7346 -0.2308 2.4894
H 5.5772 2.6559 0.5020
H 0.9197 -2.1717 -0.4463
C 4.9921 1.9959 -0.1353
F 1.5914 -3.8580 1.3684
H -1.8767 0.7869 -2.9696
C -2.2222 1.5752 -2.2997
C 1.4808 -2.6657 2.0207
H -4.5460 2.7709 -0.3657
H -5.0883 0.0786 -1.7830
C -0.8263 -0.9156 -0.5054
H 3.8178 0.6119 1.0825
C 0.4495 -1.3975 0.1688
H -3.8756 -1.1982 -1.7735
H -4.2283 1.9360 1.1511
H -1.3694 2.2167 -2.0674
N 4.5105 2.7118 -1.3171
C -3.7690 2.2829 0.2249
C 3.6916 1.5332 0.5188
H 5.6051 1.1242 -0.3960
H 3.3153 2.2973 1.1946
C -2.2845 -0.5546 1.6040
C 2.1395 -0.0343 -0.7996
H -3.0259 3.0389 0.4843
H -2.9469 2.1779 -2.8498
C -4.2965 -0.3791 -1.1878
C -1.6608 0.0688 0.3228
H 1.8515 2.0039 -0.5299
C 3.5082 1.8220 -1.8982
H -0.9467 -3.6288 1.0038
H -3.0093 -2.3983 2.4049
H 0.1576 -1.0668 2.2388
H 5.2570 2.9066 -1.9705
Si -2.9900 0.8831 -0.7388
Cl 3.4680 -1.2883 -0.9574
H 2.8846 2.3562 -2.6138
H -0.5412 -0.4494 -1.4522
H -0.9894 0.8817 0.6246